## Calculated electron affinities of radicals (gas phase, 298.15 K, ±2 kJ/mol)

radical: anion | electron affinity (kJ/mol)
[NH]c1ccc(C2C3C=CC32)cc1: [NH-]c1ccc(C2C3C=CC32)cc1 | 169
CC(C)(C)c1ccc2c(c1)[N]C=C2C#N: CC(C)(C)c1ccc2c(C#N)c[n-]c2c1 | 309
O=C([CH]F)C=CCCl: O=C(C=CCCl)[CH-]F | 214
CN(C)C[C](CCN)C(N)=O: CN(C)C[C-](CCN)C(N)=O | 141
CN(C)CC(CCN)C([NH])=O: CN(C)CC(CCN)C([NH-])=O | 287